Deprotonation enthalpies (computed, gas phase, 298.15 K, ±2 kJ/mol)

CC(=O)NC(=O)CCl:

ion formed: atom; deprotonation enthalpy (kJ/mol)
CC(=O)[N-]C(=O)CCl: N; 1429
CC(=O)NC(=O)[CH-]Cl: C; 1469
[CH2-]C(=O)NC(=O)CCl: C; 1485

CC(=O)NC(=O)Cc1ccco1:

CC(=O)[N-]C(=O)Cc1ccco1: N; 1442
CC(=O)NC(=O)[CH-]c1ccco1: C; 1445
[CH2-]C(=O)NC(=O)Cc1ccco1: C; 1494